**Calculated effects of one substituent (isolated molecules, 298.15 K, machine-learned potential, ±0.4 kcal/mol)**

Bond dissociation enthalpy

{"substituent": "H", "molecule": "OB(O)CO[SiH3]", "product": "[O]CB(O)O + [SiH3]", "bond_dissociation_enthalpy_kcal_per_mol": 110.0}
{"substituent": "cyano", "molecule": "N#C[SiH2]OCB(O)O", "product": "N#C[SiH2] + [O]CB(O)O", "bond_dissociation_enthalpy_kcal_per_mol": 112.3}
{"substituent": "silyl", "molecule": "OB(O)CO[SiH2][SiH3]", "product": "[O]CB(O)O + [SiH2][SiH3]", "bond_dissociation_enthalpy_kcal_per_mol": 106.0}
{"substituent": "vinyl", "molecule": "C=C[SiH2]OCB(O)O", "product": "C=C[SiH2] + [O]CB(O)O", "bond_dissociation_enthalpy_kcal_per_mol": 111.3}
{"substituent": "methylthio", "molecule": "CS[SiH2]OCB(O)O", "product": "CS[SiH2] + [O]CB(O)O", "bond_dissociation_enthalpy_kcal_per_mol": 112.3}

Proton affinity

{"substituent": "cyclopropyl", "molecule": "CP(C)C(=O)CC1CC1", "product": "CP(C)C(=[OH+])CC1CC1", "proton_affinity_kcal_per_mol": 211.2}
{"substituent": "methylthio", "molecule": "CSCC(=O)P(C)C", "product": "CSCC(=[OH+])P(C)C", "proton_affinity_kcal_per_mol": 206.2}
{"substituent": "4-chlorophenyl", "molecule": "CP(C)C(=O)Cc1ccc(Cl)cc1", "product": "CP(C)C(=[OH+])Cc1ccc(Cl)cc1", "proton_affinity_kcal_per_mol": 204.4}
{"substituent": "formyl", "molecule": "CP(C)C(=O)CC=O", "product": "CP(C)C(=[OH+])CC=O", "proton_affinity_kcal_per_mol": 208.1}
{"substituent": "H", "molecule": "CC(=O)P(C)C", "product": "CC(=[OH+])P(C)C", "proton_affinity_kcal_per_mol": 206.9}